# Isomers, calculated (gas phase, 298.15 K)

## C3H4ClNO (±0.7 kJ/mol)

isomer                ΔH relative to the lowest isomer listed (kJ/mol)
O=C[C@@H]1N[C@H]1Cl   0
O=C[C@@H]1N[C@@H]1Cl  7

## C11H19NS (±1 kJ/mol)

isomer                                     ΔH relative to the lowest isomer listed (kJ/mol)
C1CC[C@@H]2[C@@H](C1)CS[C@@H]1CCN[C@@H]21  0
C1CC[C@@H]2[C@@H](C1)CS[C@H]1CCN[C@@H]21   3
C1CC[C@@H]2[C@@H](C1)CS[C@H]1CCN[C@H]21    28
C1CC[C@@H]2[C@H](C1)CS[C@@H]1CCN[C@@H]21   37

## C4H5N5O3 (±2 kJ/mol)

isomer                          ΔH relative to the lowest isomer listed (kJ/mol)
N[C@@H](Oc1cncnn1)[N+](=O)[O-]  0
CO/C=C/n1nnnc1[N+](=O)[O-]      166

## C10H12N2O2S (±1 kJ/mol)

isomer                            ΔH relative to the lowest isomer listed (kJ/mol)
c1ccc(C[C@@]23OCN[C@@H]2COS3)nc1  0
c1ccc(C[C@@]23OCN[C@H]2COS3)nc1   95

## C8H11FO2S (±0.9 kJ/mol)

isomer                      ΔH relative to the lowest isomer listed (kJ/mol)
C=C[C@@H](CF)S/C=C\OC(C)=O  0
C=C[C@@H](CF)S/C=C/OC(C)=O  5

## C5H8N2O2 (±1.7 kJ/mol)

isomer                 ΔH relative to the lowest isomer listed (kJ/mol)
C[C@@](N)(C#N)CC(=O)O  0
CC[C@@](O)(C#N)C(N)=O  15
CC(=O)N[C@@](C)(O)C#N  19
CC(=O)NC[C@@H](O)C#N   33
C#C[C@@](N)(O)CC(N)=O  144

## C12H16 (±2 kJ/mol)

isomer                     ΔH relative to the lowest isomer listed (kJ/mol)
C=CC(C)(C)Cc1ccccc1        0
CCc1cccc(C2CCC2)c1         21
CC(C)c1cccc(C2CC2)c1       23
C=CC(C=C)C[C@@H](C#CC)C=C  293

## C11H10F3NO2S (±1.2 kJ/mol)

isomer                                ΔH relative to the lowest isomer listed (kJ/mol)
O/N=C/[C@@H]1Cc2cc(OC(F)(F)F)ccc2CS1  0
O/N=C\[C@@H]1Cc2cc(OC(F)(F)F)ccc2CS1  3